Enthalpies of homolysis (computed, gas phase, 298.15 K, ±0.5 kcal/mol)

C=CCCC(=O)ON=C:

| bond | radicals formed | enthalpy of homolysis (kcal/mol) |
| --- | --- | --- |
| N-O | C=CCCC([O])=O + C=[N] | 49.7 |
| C-C | [CH2]C=C + [CH2]C(=O)ON=C | 71.6 |
| C-O | C=CCC[C]=O + C=N[O] | 71.9 |
| C-H | C=C[CH]CC(=O)ON=C + [H] | 85.7 |
| C-C | [CH2]CC=C + C=NO[C]=O | 91.8 |
| C-H | C=CC[CH]C(=O)ON=C + [H] | 94.6 |
| C-C | [CH]=C + [CH2]CC(=O)ON=C | 100.5 |
| C-H | [CH]=NOC(=O)CCC=C + [H] | 104.6 |
| C-H | C=[C]CCC(=O)ON=C + [H] | 107.9 |
| C-H | [CH]=CCCC(=O)ON=C + [H] | 110.8 |

C=NOC(=O)CC#CC:

| bond | radicals formed | enthalpy of homolysis (kcal/mol) |
| --- | --- | --- |
| N-O | C=[N] + CC#CCC([O])=O | 48.9 |
| C-O | C=N[O] + CC#CC[C]=O | 71.2 |
| C-C | C=NO[C]=O + [CH2]C#CC | 77.3 |
| C-H | C=NOC(=O)[CH]C#CC + [H] | 84.3 |
| C-H | [CH2]C#CCC(=O)ON=C + [H] | 91.4 |
| C-H | [CH]=NOC(=O)CC#CC + [H] | 104.6 |
| C-C | [CH2]C(=O)ON=C + [C]#CC | 118.2 |
| C-C | [C]#CCC(=O)ON=C + [CH3] | 126.2 |